## Electron affinities of radicals, computed (gas phase, 298.15 K, ±2 kJ/mol)

{"radical": "O=C[CH]N=CCC(F)(F)F", "anion": "O=C[CH-]N=CCC(F)(F)F", "electron_affinity_kj_per_mol": 228.7}
{"radical": "[CH2]C(=O)N(C)CS(C)=O", "anion": "[CH2-]C(=O)N(C)CS(C)=O", "electron_affinity_kj_per_mol": 201.9}
{"radical": "CC(=O)N(C)[CH]S(C)=O", "anion": "CC(=O)N(C)[CH-]S(C)=O", "electron_affinity_kj_per_mol": 193.9}
{"radical": "[CH2]S(=O)CN(C)C(C)=O", "anion": "[CH2-]S(=O)CN(C)C(C)=O", "electron_affinity_kj_per_mol": 207.1}